A distorted molecule: computed positions (Å) and forces (eV/Å, ±0.009); atoms in the order of the SMILES, hydrogens last

## N#Cc1ccc(COCC2CCC2)cc1

Energy above the relaxed shape: 2.655 eV

Positions:
N1 -3.978 -4.358 -1.669
C2 -2.952 -3.795 -1.216
C3 -1.815 -3.103 -0.834
C4 -1.122 -2.101 -1.640
C5 -0.097 -1.531 -1.167
C6 0.609 -1.930 0.046
C7 1.801 -1.269 0.551
O8 1.972 0.138 0.160
C9 1.099 0.895 0.998
C10 0.959 2.316 0.511
C11 0.289 2.525 -0.839
C12 -0.269 3.847 -0.401
C13 -0.028 3.362 1.079
C14 -0.072 -2.875 0.791
C15 -1.202 -3.447 0.492
H16 -1.666 -1.788 -2.560
H17 0.490 -0.781 -1.782
H18 2.636 -1.702 0.016
H19 1.948 -1.377 1.605
H20 0.068 0.479 0.907
H21 1.429 0.976 2.074
H22 2.015 2.701 0.442
H23 0.876 2.610 -1.845
H24 -0.452 1.796 -1.016
H25 0.335 4.709 -0.486
H26 -1.261 4.200 -0.521
H27 0.355 3.955 1.943
H28 -0.830 2.760 1.520
H29 0.329 -3.228 1.785
H30 -1.613 -4.267 0.998

Forces:
N1 6.181 3.300 2.873
C2 -7.234 -3.596 -3.631
C3 3.050 0.624 2.565
C4 -7.848 -3.901 -1.610
C5 8.700 3.728 2.087
C6 -3.597 0.463 -1.359
C7 2.073 1.532 -1.715
O8 -1.069 -0.749 1.331
C9 -1.296 0.888 0.455
C10 2.544 0.390 -1.256
C11 1.602 0.734 -3.195
C12 -0.480 0.315 3.182
C13 0.545 -1.217 1.467
C14 4.350 0.685 3.787
C15 -4.423 -0.500 -5.841
H16 0.858 -0.285 0.658
H17 -1.044 -0.683 0.785
H18 0.520 -0.412 0.202
H19 -0.071 -0.129 0.652
H20 0.567 -0.159 0.554
H21 -0.156 -0.733 -0.872
H22 -0.929 0.068 0.187
H23 -0.555 -0.466 1.920
H24 -1.108 -0.827 -0.068
H25 1.127 0.627 -0.792
H26 -1.051 -0.247 -0.778
H27 -0.234 0.175 -1.037
H28 -0.500 0.335 -0.385
H29 0.068 0.695 -1.087
H30 -0.590 -0.653 0.918